Geometry and vibrations, calculated (isolated molecules, Å, at the energy minimum):

**C=C/C=C/C=C\C=C/SC, C9H12S**

22
C=C/C=C/C=C\C=C/SC
C 2.2349 -0.5300 -4.8294
C 1.3738 -0.4721 -3.8039
C 1.7721 -0.2530 -2.4304
C 0.9003 -0.1928 -1.4021
C 1.3066 0.0256 -0.0350
C 0.4847 0.1119 1.0375
C -0.9571 0.0328 1.0033
C -1.7482 0.0330 2.0941
S -1.1713 0.0210 3.7413
C -2.6389 0.6653 4.5641
H 1.8955 -0.6967 -5.8405
H 3.2983 -0.4111 -4.6710
H 0.3125 -0.5937 -3.9901
H 2.8329 -0.1321 -2.2343
H -0.1545 -0.3181 -1.6166
H 2.3726 0.1246 0.1343
H 0.9363 0.2665 2.0102
H -1.4514 -0.0280 0.0430
H -2.8244 -0.0152 1.9832
H -3.5062 0.0549 4.3230
H -2.4515 0.6068 5.6330
H -2.8170 1.7004 4.2861

Harmonic vibrations (cm^-1): 30, 39, 66, 81, 134, 163, 170, 198, 230, 250, 360, 407, 446, 498, 555, 656, 706, 728, 741, 776, 811, 882, 917, 938, 962, 963, 978, 995, 1000, 1028, 1033, 1143, 1194, 1225, 1260, 1289, 1317, 1329, 1355, 1375, 1436, 1467, 1478, 1491, 1580, 1634, 1656, 1675, 3050, 3141, 3142, 3148, 3150, 3153, 3156, 3160, 3164, 3172, 3189, 3245
Zero-point energy: 4.930 eV
Entropy at 298.15 K (vibrations below 60 cm^-1 counted as 60): 458.4 J/(mol K)
Rotational constants (GHz): 6.825, 0.283, 0.273

**Cc1ccc(/C=C(\O)COC(F)(F)F)cc1, C11H11F3O2**

27
Cc1ccc(/C=C(\O)COC(F)(F)F)cc1
C -0.6808 -2.1159 4.5482
C -0.4834 -1.3487 3.2720
C -0.0560 -1.9921 2.1099
C 0.1516 -1.2976 0.9268
C -0.0683 0.0856 0.8672
C 0.1096 0.8963 -0.3356
C 0.4369 0.5136 -1.5774
O 0.6803 -0.7831 -1.9192
C 0.6616 1.5017 -2.6704
O -0.0624 1.0108 -3.8243
C 0.2332 1.6216 -4.9804
F 0.0366 2.9412 -4.9213
F 1.5084 1.4387 -5.3427
F -0.5403 1.1213 -5.9241
C -0.4930 0.7297 2.0345
C -0.6985 0.0263 3.2136
H -1.1426 -3.0831 4.3553
H 0.2740 -2.3004 5.0424
H -1.3144 -1.5670 5.2422
H 0.1158 -3.0611 2.1297
H 0.4827 -1.8261 0.0478
H -0.0419 1.9606 -0.2086
H 0.5807 -0.8635 -2.8727
H 0.2917 2.4851 -2.3950
H 1.7201 1.5562 -2.9302
H -0.6697 1.7977 2.0132
H -1.0317 0.5524 4.0989

Harmonic vibrations (cm^-1): 18, 22, 27, 43, 58, 106, 121, 163, 193, 220, 281, 305, 364, 379, 407, 415, 442, 446, 487, 513, 579, 617, 628, 644, 655, 726, 727, 787, 819, 854, 856, 864, 905, 932, 966, 992, 1010, 1031, 1041, 1064, 1066, 1138, 1192, 1200, 1208, 1232, 1247, 1259, 1275, 1305, 1320, 1342, 1356, 1416, 1417, 1425, 1449, 1496, 1501, 1509, 1555, 1613, 1663, 1752, 3038, 3057, 3104, 3127, 3142, 3165, 3171, 3175, 3184, 3240, 3803
Zero-point energy: 5.570 eV
Entropy at 298.15 K (vibrations below 60 cm^-1 counted as 60): 525.1 J/(mol K)
Rotational constants (GHz): 2.040, 0.161, 0.155

**COC(=O)[C@H](N)CO, C4H9NO3**

17
COC(=O)[C@H](N)CO
C 0.9320 -2.2197 -1.5219
O 0.4732 -1.4924 -0.3744
C -0.2018 -0.3724 -0.6587
O -0.4360 0.0062 -1.7787
C -0.5822 0.3809 0.5996
N -1.5477 1.4396 0.3590
C 0.6731 1.0108 1.2106
O 0.3316 1.7412 2.3611
H 1.4776 -3.0689 -1.1286
H 0.0869 -2.5475 -2.1209
H 1.5783 -1.5921 -2.1292
H -0.9882 -0.3220 1.3262
H -1.3781 1.8371 -0.5582
H -2.4868 1.0688 0.3389
H 1.3823 0.2395 1.5009
H 1.1452 1.6543 0.4578
H -0.4595 2.2365 2.1164

Harmonic vibrations (cm^-1): 51, 109, 123, 154, 212, 226, 254, 337, 358, 398, 520, 556, 702, 769, 877, 917, 961, 1014, 1048, 1103, 1170, 1185, 1187, 1215, 1236, 1300, 1315, 1384, 1429, 1446, 1481, 1497, 1508, 1520, 1672, 1792, 2990, 3068, 3093, 3123, 3152, 3185, 3501, 3593, 3750
Zero-point energy: 3.873 eV
Entropy at 298.15 K (vibrations below 60 cm^-1 counted as 60): 392.9 J/(mol K)
Rotational constants (GHz): 3.842, 1.244, 1.023

**NC(=O)[C@H]1CCN1, C4H8N2O**

15
NC(=O)[C@H]1CCN1
N 1.2247 1.2400 1.3614
C -0.1023 1.1912 1.1148
O -0.8941 2.0658 1.4165
C -0.5492 -0.0524 0.3809
C -0.7210 0.0900 -1.1480
C -0.0130 -1.2723 -1.2471
N 0.4862 -1.0841 0.1392
H 1.6154 2.0639 1.7779
H 1.8027 0.4953 1.0131
H -1.4569 -0.4228 0.8603
H -0.1197 0.9040 -1.5454
H -1.7356 0.1624 -1.5229
H 0.7711 -1.3847 -1.9923
H -0.7231 -2.0958 -1.3402
H 0.4148 -1.9005 0.7318

Harmonic vibrations (cm^-1): 67, 128, 218, 299, 346, 457, 542, 659, 666, 740, 808, 820, 951, 960, 987, 1027, 1066, 1098, 1115, 1149, 1218, 1259, 1269, 1322, 1348, 1377, 1407, 1495, 1531, 1595, 1767, 3041, 3062, 3094, 3109, 3166, 3531, 3582, 3733
Zero-point energy: 3.472 eV
Entropy at 298.15 K (vibrations below 60 cm^-1 counted as 60): 344.6 J/(mol K)
Rotational constants (GHz): 5.526, 2.004, 1.672

**C/N=C(\CCCO)Cc1ccccc1, C12H17NO**

31
C/N=C(\CCCO)Cc1ccccc1
C 2.3339 1.8224 -1.9786
N 0.9103 1.5420 -1.9161
C 0.4982 0.3906 -1.5565
C 1.3499 -0.7966 -1.1407
C 2.2524 -0.6017 0.0814
C 1.5156 -0.2913 1.3722
O 0.7069 -1.3723 1.8057
C -0.9966 0.1588 -1.6203
C -1.6359 -0.0218 -0.2673
C -2.1704 -1.2465 0.1313
C -2.7542 -1.3944 1.3885
C -2.8090 -0.3145 2.2608
C -2.2824 0.9142 1.8701
C -1.7014 1.0580 0.6167
H 2.9543 0.9431 -2.1668
H 2.5016 2.5440 -2.7746
H 2.6618 2.2846 -1.0466
H 1.9724 -1.0768 -1.9952
H 0.6906 -1.6455 -0.9519
H 2.9756 0.1936 -0.0971
H 2.8201 -1.5220 0.2317
H 2.2452 -0.1136 2.1623
H 0.9179 0.6181 1.2644
H -0.1777 -1.2579 1.4492
H -1.1838 -0.7315 -2.2255
H -1.4349 1.0164 -2.1276
H -2.1314 -2.0900 -0.5463
H -3.1597 -2.3520 1.6838
H -3.2560 -0.4279 3.2378
H -2.3240 1.7585 2.5437
H -1.2894 2.0119 0.3116

Harmonic vibrations (cm^-1): 31, 46, 62, 79, 123, 174, 186, 209, 242, 259, 280, 293, 322, 349, 385, 414, 470, 478, 528, 615, 622, 631, 715, 738, 765, 815, 852, 868, 880, 923, 939, 962, 994, 1009, 1018, 1038, 1046, 1051, 1078, 1104, 1104, 1116, 1141, 1174, 1181, 1189, 1199, 1225, 1229, 1263, 1302, 1321, 1340, 1364, 1383, 1389, 1402, 1418, 1435, 1475, 1479, 1486, 1490, 1499, 1511, 1521, 1531, 1630, 1650, 1710, 3016, 3026, 3029, 3039, 3050, 3077, 3086, 3089, 3107, 3111, 3117, 3172, 3173, 3190, 3198, 3210, 3816
Zero-point energy: 7.331 eV
Entropy at 298.15 K (vibrations below 60 cm^-1 counted as 60): 491.9 J/(mol K)
Rotational constants (GHz): 1.090, 0.505, 0.432